Isomers, computed (gas phase, 298.15 K)

C11H14N2O (±0.2 kcal/mol)

isomer	ΔH relative to the lowest isomer listed (kcal/mol)
O/N=C(\CC1CCC1)c1ccncc1	0.0
O/N=C(/CC1CCC1)c1ccncc1	1.7

C10H9FN2O3 (±0.3 kcal/mol)

isomer	ΔH relative to the lowest isomer listed (kcal/mol)
O=C1N[C@H](c2ccc([N+](=O)[O-])cc2)[C@H]1CF	0.0
O=C1N[C@H](c2ccc([N+](=O)[O-])cc2)[C@@H]1CF	0.7

C10H16N6O3 (±0.3 kcal/mol)

isomer	ΔH relative to the lowest isomer listed (kcal/mol)
C[C@]1(/C(N)=C/c2nnc[nH]2)CCN[C@H]1N(O)C(=O)O	0.0
C[C@]1(/C(N)=C/c2nnc[nH]2)CCN[C@@H]1N(O)C(=O)O	1.4
C[C@]1(/C(N)=C\c2nnc[nH]2)CCN[C@H]1N(O)C(=O)O	4.6
C[C@]1(/C(N)=C\c2nnc[nH]2)CCN[C@@H]1N(O)C(=O)O	9.3

C15H24F4N2 (±0.9 kcal/mol)

isomer	ΔH relative to the lowest isomer listed (kcal/mol)
CCC1(/N=C/N2CC[C@H](F)C[C@H]2C(F)(F)F)CCCCC1	0.0
N[C@H]1CC[C@@H]2[C@H](CC[C@H]2F)[C@H]1[C@@H](NC1CCC1)C(F)(F)F	14.8